Dissociation curves (calculated, isolated molecules, molecules kept rigid in the shapes that they have in contact, zero with the same shapes far apart, ±0.1 kcal/mol)

C=CCP(C)C and ethane (CC), P···H

| distance (Å) | interaction energy (kcal/mol) |
| --- | --- |
| 2.61 | -0.7 |
| 2.81 | -1.6 |
| 3.01 | -1.9 |
| 3.21 | -1.8 |
| 3.41 | -1.5 |
| 3.71 | -1.2 |
| 4.01 | -0.8 |
| 4.51 | -0.5 |
| 5.01 | -0.3 |
| 6.01 | -0.1 |
| 7.01 | -0.1 |
| 9.01 | 0.0 |

F[C@@H]1CCO1 and acetaldehyde (CC=O), O···C

| distance (Å) | interaction energy (kcal/mol) |
| --- | --- |
| 2.46 | -2.7 |
| 2.66 | -5.1 |
| 2.86 | -5.6 |
| 3.06 | -5.3 |
| 3.26 | -4.7 |
| 3.56 | -3.7 |
| 3.86 | -2.8 |
| 4.36 | -1.8 |
| 4.86 | -1.2 |
| 5.86 | -0.6 |
| 6.86 | -0.3 |
| 8.86 | -0.1 |

CCCC(=N)O and dimethyl ether (COC), H···O

| distance (Å) | interaction energy (kcal/mol) |
| --- | --- |
| 1.34 | -1.9 |
| 1.54 | -8.7 |
| 1.74 | -10.1 |
| 1.94 | -9.3 |
| 2.14 | -7.9 |
| 2.44 | -5.7 |
| 2.74 | -4.0 |
| 3.24 | -2.2 |
| 3.74 | -1.2 |
| 4.74 | -0.4 |
| 5.74 | -0.2 |
| 7.74 | 0.0 |

O=C(O)[C@@H]1CS1 and toluene (Cc1ccccc1), H···C

| distance (Å) | interaction energy (kcal/mol) |
| --- | --- |
| 1.99 | -3.9 |
| 2.19 | -6.2 |
| 2.39 | -6.7 |
| 2.59 | -6.4 |
| 2.79 | -5.7 |
| 3.09 | -4.5 |
| 3.39 | -3.5 |
| 3.89 | -2.2 |
| 4.39 | -1.4 |
| 5.39 | -0.6 |
| 6.39 | -0.3 |
| 8.39 | -0.1 |

CC(=O)CCl and pyrrole (c1cc[nH]c1), Cl···N

| distance (Å) | interaction energy (kcal/mol) |
| --- | --- |
| 3.02 | -5.3 |
| 3.22 | -7.9 |
| 3.42 | -8.5 |
| 3.62 | -8.1 |
| 3.82 | -7.4 |
| 4.12 | -6.0 |
| 4.42 | -4.8 |
| 4.92 | -3.2 |
| 5.42 | -2.2 |
| 6.42 | -1.1 |
| 7.42 | -0.6 |
| 9.42 | -0.2 |

O=CC/C=C/O and ethane (CC), C···C

| distance (Å) | interaction energy (kcal/mol) |
| --- | --- |
| 3.24 | -1.5 |
| 3.44 | -2.3 |
| 3.64 | -2.5 |
| 3.84 | -2.4 |
| 4.04 | -2.2 |
| 4.34 | -1.7 |
| 4.64 | -1.3 |
| 5.14 | -0.8 |
| 5.64 | -0.5 |
| 6.64 | -0.2 |
| 7.64 | -0.1 |
| 9.64 | 0.0 |